Conformers of CO[C@@](O)(COC(C)=O)B(O)O, computed (isolated molecules, atoms numbered as in the SMILES, hydrogens last, ±0.004 eV)

{"conformer": "1", "shape": "C1-O2-C3-O4 69°; O2-C3-O4-H16 81°; O2-C3-C5-O6 -176°; C3-C5-O6-C7 89°; C5-O6-C7-C8 179°; hydrogen bond O4-H···O9 2.09 Å; hydrogen bond O11-H···O4 2.11 Å", "relative_energy_ev": 0.000}
{"conformer": "2", "shape": "C1-O2-C3-O4 71°; O2-C3-O4-H16 52°; O2-C3-C5-O6 62°; C3-C5-O6-C7 -113°; C5-O6-C7-C8 172°; hydrogen bond O12-H···O4 2.17 Å", "relative_energy_ev": 0.140}
{"conformer": "3", "shape": "C1-O2-C3-O4 -50°; O2-C3-O4-H16 98°; O2-C3-C5-O6 177°; C3-C5-O6-C7 90°; C5-O6-C7-C8 175°; hydrogen bond O4-H···O9 2.00 Å; hydrogen bond O12-H···O4 2.26 Å", "relative_energy_ev": 0.165}
{"conformer": "4", "shape": "C1-O2-C3-O4 -65°; O2-C3-O4-H16 -61°; O2-C3-C5-O6 60°; C3-C5-O6-C7 -177°; C5-O6-C7-C8 -177°; hydrogen bond O11-H···O2 2.19 Å", "relative_energy_ev": 0.205}
{"conformer": "5", "shape": "C1-O2-C3-O4 -60°; O2-C3-O4-H16 -105°; O2-C3-C5-O6 54°; C3-C5-O6-C7 86°; C5-O6-C7-C8 -177°; hydrogen bond O4-H···O12 2.20 Å", "relative_energy_ev": 0.368}